# Geometry, computed (gas phase, Å, at the energy minimum)

## N#Cc1nnnn1C(=O)CF, C4H2FN5O

Rotational constants (GHz): 1.819, 0.894, 0.602

13
N#Cc1nnnn1C(=O)CF C4H2FN5O
N 2.8178 -2.2759 0.0446
C 2.2807 -1.2553 0.1251
C 1.6617 0.0204 0.2306
N 2.2821 1.1473 0.4829
N 1.3123 2.1059 0.4912
N 0.1577 1.5998 0.2569
N 0.3361 0.2718 0.0853
C -0.7644 -0.6102 -0.1888
O -0.5763 -1.7762 -0.3254
C -2.0921 0.1093 -0.2725
F -3.0623 -0.8064 -0.5356
H -2.2980 0.6138 0.6711
H -2.0554 0.8558 -1.0655

## C[C@H]([C@H]1CC[C@@H]([Si](C)(C)[C@H](C)B(O)O)[C@H]1C#N)C(F)(F)C(C)(C)C, C17H32BF2NO2Si

Rotational constants (GHz): 0.387, 0.128, 0.116

56
C[C@H]([C@H]1CC[C@@H]([Si](C)(C)[C@H](C)B(O)O)[C@H]1C#N)C(F)(F)C(C)(C)C C17H32BF2NO2Si
C -1.7507 -1.0908 3.1385
C -0.6328 -0.6460 2.1973
C -1.1951 -0.4114 0.7838
C -2.4205 0.5231 0.7700
C -2.4651 1.1747 -0.6309
C -1.2351 0.6370 -1.3899
Si -0.5779 1.7327 -2.7804
C -0.5785 3.5364 -2.2940
C -1.7053 1.5077 -4.2586
C 1.1742 1.1907 -3.2317
C 1.8437 2.2002 -4.1793
B 1.1585 -0.2739 -3.7867
O 1.4390 -0.6030 -5.0859
O 0.8155 -1.3040 -2.9531
C -0.2607 0.2365 -0.2661
C 0.4149 1.4065 0.3058
N 0.9136 2.3449 0.7651
C 0.5408 -1.6317 2.1743
F 1.4937 -1.0842 1.3466
F 0.1352 -2.7801 1.5386
C 1.2640 -2.0253 3.4794
C 2.6042 -2.6674 3.0970
C 1.5331 -0.7750 4.3149
C 0.4846 -3.0640 4.2903
H -2.0852 -2.1008 2.9007
H -2.6022 -0.4224 3.0492
H -1.4359 -1.0670 4.1771
H -0.2245 0.3029 2.5560
H -1.4820 -1.3769 0.3609
H -3.3368 -0.0184 0.9954
H -2.3003 1.2914 1.5368
H -3.3877 0.9423 -1.1610
H -2.4185 2.2592 -0.5309
H -1.5057 -0.3122 -1.8644
H -1.5858 3.8701 -2.0400
H 0.0663 3.7246 -1.4355
H -0.2329 4.1538 -3.1248
H -1.3993 2.1426 -5.0920
H -2.7325 1.7763 -4.0049
H -1.7083 0.4737 -4.6082
H 1.7156 1.1762 -2.2783
H 1.2642 2.3351 -5.0970
H 2.8479 1.8819 -4.4669
H 1.9385 3.1835 -3.7214
H 1.6904 0.1528 -5.6175
H 0.8513 -2.1496 -3.4063
H 0.4976 -0.4504 -0.6293
H 3.0818 -3.0441 4.0010
H 3.2741 -1.9533 2.6261
H 2.4569 -3.5047 2.4163
H 2.1572 -1.0408 5.1680
H 2.0614 -0.0209 3.7315
H 0.6151 -0.3321 4.6998
H 0.2783 -3.9490 3.6914
H 1.1009 -3.3669 5.1369
H -0.4536 -2.6905 4.6866

## CC(=O)c1ccc(NC(=O)c2c(Cl)ccc(/C=N/O)c2Cl)c(O)c1, C16H12Cl2N2O4

Rotational constants (GHz): 0.423, 0.090, 0.078

36
CC(=O)c1ccc(NC(=O)c2c(Cl)ccc(/C=N/O)c2Cl)c(O)c1 C16H12Cl2N2O4
C -5.2874 -1.1360 -3.8812
C -5.1194 -1.1118 -2.3836
O -6.0714 -1.2588 -1.6436
C -3.7502 -0.9038 -1.8209
C -3.5961 -0.8687 -0.4325
C -2.3398 -0.6797 0.1061
C -1.2158 -0.5362 -0.7131
N 0.0422 -0.4442 -0.0647
C 1.0972 0.3270 -0.4052
O 1.1683 1.0055 -1.4200
C 2.2350 0.2800 0.5748
C 3.2909 -0.6039 0.3854
Cl 3.2493 -1.7056 -0.9396
C 4.3789 -0.6145 1.2519
C 4.4082 0.2696 2.3129
C 3.3642 1.1743 2.5436
C 3.4108 2.1024 3.6746
N 4.3965 2.0526 4.4869
O 4.2543 3.0132 5.4824
C 2.2839 1.1589 1.6581
Cl 0.9493 2.2407 1.8740
C -1.3595 -0.5685 -2.1050
O -0.3285 -0.5013 -2.9715
C -2.6379 -0.7439 -2.6370
H -6.3366 -1.2875 -4.1114
H -4.9447 -0.1992 -4.3201
H -4.6953 -1.9397 -4.3185
H -4.4663 -0.9849 0.1955
H -2.2073 -0.6414 1.1800
H 0.0993 -0.8903 0.8361
H 5.1873 -1.3097 1.0840
H 5.2485 0.2772 2.9912
H 2.6146 2.8239 3.8174
H 5.0400 2.8833 6.0186
H 0.3533 0.0875 -2.5913
H -2.7161 -0.7665 -3.7142

## N#CC/N=C/C=C/CO, C6H8N2O

Rotational constants (GHz): 5.805, 0.494, 0.479

17
N#CC/N=C/C=C/CO C6H8N2O
N -4.3183 0.4365 -2.1822
C -3.7530 0.2782 -1.1871
C -3.0469 0.0488 0.0790
N -1.7172 0.6305 0.0308
C -0.7495 -0.1802 0.2085
C 0.6300 0.2756 0.1922
C 1.6490 -0.5755 0.3501
C 3.0939 -0.1892 0.3237
O 3.3230 1.1749 0.0529
H -3.0396 -1.0287 0.2769
H -3.6170 0.5372 0.8693
H -0.9168 -1.2509 0.3761
H 0.7974 1.3343 0.0492
H 1.4451 -1.6310 0.5031
H 3.5378 -0.3821 1.3010
H 3.6210 -0.8304 -0.3908
H 3.0610 1.3521 -0.8527